Calculated enthalpies of homolysis (isolated molecules, 298.15 K, ±0.5 kcal/mol):

**C#CC1C=CC(CF)C=C1**

{"bond": "C-C", "radicals_formed": "[C]#C + FCC1C=C[CH]C=C1", "enthalpy_of_homolysis_kcal_per_mol": 98.5}
{"bond": "C-C", "radicals_formed": "C#CC1C=C[CH]C=C1 + [CH2]F", "enthalpy_of_homolysis_kcal_per_mol": 67.8}
{"bond": "C-F", "radicals_formed": "C#CC1C=CC([CH2])C=C1 + [F]", "enthalpy_of_homolysis_kcal_per_mol": 113.6}
{"bond": "C-H", "radicals_formed": "[C]#CC1C=CC(CF)C=C1 + [H]", "enthalpy_of_homolysis_kcal_per_mol": 133.2}
{"bond": "C-H", "radicals_formed": "C#C[C]1C=CC(CF)C=C1 + [H]", "enthalpy_of_homolysis_kcal_per_mol": 67.7}
{"bond": "C-H", "radicals_formed": "C#CC1[C]=CC(CF)C=C1 + [H]", "enthalpy_of_homolysis_kcal_per_mol": 111.1}
{"bond": "C-H", "radicals_formed": "C#CC1C=[C]C(CF)C=C1 + [H]", "enthalpy_of_homolysis_kcal_per_mol": 110.0}
{"bond": "C-H", "radicals_formed": "C#CC1C=C[C](CF)C=C1 + [H]", "enthalpy_of_homolysis_kcal_per_mol": 76.4}
{"bond": "C-H", "radicals_formed": "C#CC1C=CC([CH]F)C=C1 + [H]", "enthalpy_of_homolysis_kcal_per_mol": 100.1}

**C#CC1C=CC(N(C)C)C=C1**

{"bond": "C-C", "radicals_formed": "[C]#C + CN(C)C1C=C[CH]C=C1", "enthalpy_of_homolysis_kcal_per_mol": 98.6}
{"bond": "C-N", "radicals_formed": "C#CC1C=C[CH]C=C1 + C[N]C", "enthalpy_of_homolysis_kcal_per_mol": 55.4}
{"bond": "C-N", "radicals_formed": "C#CC1C=CC([N]C)C=C1 + [CH3]", "enthalpy_of_homolysis_kcal_per_mol": 79.7}
{"bond": "C-H", "radicals_formed": "[C]#CC1C=CC(N(C)C)C=C1 + [H]", "enthalpy_of_homolysis_kcal_per_mol": 133.2}
{"bond": "C-H", "radicals_formed": "C#C[C]1C=CC(N(C)C)C=C1 + [H]", "enthalpy_of_homolysis_kcal_per_mol": 67.7}
{"bond": "C-H", "radicals_formed": "C#CC1[C]=CC(N(C)C)C=C1 + [H]", "enthalpy_of_homolysis_kcal_per_mol": 110.1}
{"bond": "C-H", "radicals_formed": "C#CC1C=[C]C(N(C)C)C=C1 + [H]", "enthalpy_of_homolysis_kcal_per_mol": 109.0}
{"bond": "C-H", "radicals_formed": "C#CC1C=C[C](N(C)C)C=C1 + [H]", "enthalpy_of_homolysis_kcal_per_mol": 72.6}
{"bond": "C-H", "radicals_formed": "C#CC1C=CC(N([CH2])C)C=C1 + [H]", "enthalpy_of_homolysis_kcal_per_mol": 91.2}

**C#CC1C=CC(OC)C=C1**

{"bond": "C-C", "radicals_formed": "[C]#C + COC1C=C[CH]C=C1", "enthalpy_of_homolysis_kcal_per_mol": 98.5}
{"bond": "C-O", "radicals_formed": "C#CC1C=C[CH]C=C1 + C[O]", "enthalpy_of_homolysis_kcal_per_mol": 62.1}
{"bond": "C-O", "radicals_formed": "C#CC1C=CC([O])C=C1 + [CH3]", "enthalpy_of_homolysis_kcal_per_mol": 84.2}
{"bond": "C-H", "radicals_formed": "[C]#CC1C=CC(OC)C=C1 + [H]", "enthalpy_of_homolysis_kcal_per_mol": 133.3}
{"bond": "C-H", "radicals_formed": "C#C[C]1C=CC(OC)C=C1 + [H]", "enthalpy_of_homolysis_kcal_per_mol": 67.9}
{"bond": "C-H", "radicals_formed": "C#CC1[C]=CC(OC)C=C1 + [H]", "enthalpy_of_homolysis_kcal_per_mol": 110.7}
{"bond": "C-H", "radicals_formed": "C#CC1C=[C]C(OC)C=C1 + [H]", "enthalpy_of_homolysis_kcal_per_mol": 110.7}
{"bond": "C-H", "radicals_formed": "C#CC1C=C[C](OC)C=C1 + [H]", "enthalpy_of_homolysis_kcal_per_mol": 73.2}
{"bond": "C-H", "radicals_formed": "C#CC1C=CC(O[CH2])C=C1 + [H]", "enthalpy_of_homolysis_kcal_per_mol": 96.2}

**C#CC1C=CC([N+](=O)[O-])C=C1**

{"bond": "C-C", "radicals_formed": "[C]#C + O=[N+]([O-])C1C=C[CH]C=C1", "enthalpy_of_homolysis_kcal_per_mol": 97.9}
{"bond": "C-H", "radicals_formed": "[C]#CC1C=CC([N+](=O)[O-])C=C1 + [H]", "enthalpy_of_homolysis_kcal_per_mol": 133.6}
{"bond": "C-H", "radicals_formed": "C#C[C]1C=CC([N+](=O)[O-])C=C1 + [H]", "enthalpy_of_homolysis_kcal_per_mol": 68.5}
{"bond": "C-H", "radicals_formed": "C#CC1[C]=CC([N+](=O)[O-])C=C1 + [H]", "enthalpy_of_homolysis_kcal_per_mol": 111.5}
{"bond": "C-H", "radicals_formed": "C#CC1C=[C]C([N+](=O)[O-])C=C1 + [H]", "enthalpy_of_homolysis_kcal_per_mol": 111.7}
{"bond": "C-H", "radicals_formed": "C#CC1C=C[C]([N+](=O)[O-])C=C1 + [H]", "enthalpy_of_homolysis_kcal_per_mol": 73.3}
{"bond": "C-N", "radicals_formed": "C#CC1C=C[CH]C=C1 + O=[N+][O-]", "enthalpy_of_homolysis_kcal_per_mol": 36.6}